Conformers of C=C(C)[C@@H]1N[C@H]1c1ccco1 (calculated, isolated molecules, atoms numbered as in the SMILES, hydrogens last, ±0.1 kcal/mol)

| conformer | shape | relative energy (kcal/mol) |
| --- | --- | --- |
| 1 | C1-C2-C4-N5 -6°; N5-C6-C7-C8 -143° | 0.00 |
| 2 | C1-C2-C4-N5 -14°; N5-C6-C7-C8 -4° | 1.29 |
| 3 | C1-C2-C4-N5 100°; N5-C6-C7-C8 -3° | 2.29 |
| 4 | C1-C2-C4-N5 -15°; N5-C6-C7-C8 88° | 2.66 |